Distorted molecules, computed positions (Å) and forces (eV/Å, ±0.009). Atoms in the order of the SMILES, hydrogens last

C=COC/C=C\P(C)C

Energy above the relaxed shape: 1.928 eV

{"atoms": ["C", "C", "O", "C", "C", "C", "P", "C", "C", "H", "H", "H", "H", "H", "H", "H", "H", "H", "H", "H", "H", "H"],
 "positions": [[-1.892, -1.756, 3.107], [-2.414, -2.256, 1.893], [-2.08, -1.591, 0.689], [-1.332, -0.444, 0.722], [-1.215, 0.041, -0.735], [-0.052, 0.598, -1.307], [1.508, 0.581, -0.499], [2.525, -0.055, -1.877], [1.893, 2.457, -0.668], [-2.176, -2.253, 4.035], [-1.267, -0.861, 3.179], [-2.977, -2.988, 1.759], [-1.799, 0.373, 1.29], [-0.363, -0.582, 1.162], [-2.061, 0.058, -1.362], [-0.129, 0.777, -2.304], [3.676, 0.152, -1.687], [2.379, -1.025, -2.075], [2.305, 0.461, -2.916], [2.86, 2.63, -0.439], [1.645, 2.701, -1.687], [1.241, 2.958, -0.022]],
 "forces": [[-1.622, -1.509, -2.214], [7.529, 9.782, 2.828], [-1.736, -2.454, 0.887], [0.076, 1.769, -1.302], [3.643, 1.286, 0.311], [-3.273, -2.66, 3.605], [1.26, 1.177, 0.558], [2.55, 4.994, -1.525], [-2.549, -2.826, -1.337], [0.13, 0.119, -0.328], [-0.314, -0.524, -0.205], [-4.726, -6.263, -1.12], [-0.307, -0.225, 0.139], [0.688, -0.261, 0.106], [-1.173, -0.311, -0.317], [-0.109, 0.977, -2.861], [-2.32, -0.54, -0.223], [-0.445, -3.777, -0.259], [0.287, -0.576, 1.983], [3.158, 0.654, 0.671], [0.141, 0.352, -0.412], [-0.888, 0.816, 1.016]]}

C=CC[C@@H](C=C)S/C=C\[Si](C)(C)C

Energy above the relaxed shape: 6.261 eV

{"atoms": ["C", "C", "C", "C", "C", "C", "S", "C", "C", "Si", "C", "C", "C", "H", "H", "H", "H", "H", "H", "H", "H", "H", "H", "H", "H", "H", "H", "H", "H", "H", "H", "H", "H"],
 "positions": [[0.443, 3.823, 2.204], [1.002, 3.593, 1.201], [2.003, 2.698, 0.601], [1.388, 1.738, -0.514], [2.655, 0.629, -0.955], [3.214, 0.664, -2.154], [0.153, 0.858, 0.01], [-0.216, 0.054, -1.505], [-1.062, -1.193, -1.532], [-1.749, -2.119, -0.058], [-2.648, -3.536, -0.638], [-0.191, -2.824, 0.915], [-2.786, -1.194, 1.17], [0.873, 3.077, 3.188], [-0.236, 4.557, 2.537], [0.626, 4.288, 0.392], [2.171, 2.068, 1.538], [2.982, 3.245, 0.244], [1.16, 2.424, -1.423], [3.017, 0.123, -0.089], [2.76, 1.41, -2.955], [3.932, -0.007, -2.342], [0.069, 0.349, -2.447], [-1.372, -1.569, -2.522], [-2.169, -4.042, -1.487], [-3.175, -4.088, 0.147], [-3.716, -3.247, -1.18], [0.336, -3.585, 0.092], [-0.627, -3.474, 1.84], [0.545, -2.078, 1.344], [-3.147, -1.802, 2.073], [-3.527, -0.582, 0.668], [-2.038, -0.383, 1.674]],
 "forces": [[-3.04, -1.718, 15.774], [4.176, 1.193, -15.115], [0.963, -1.836, 1.648], [7.624, 3.084, -2.967], [-2.249, 3.772, 0.656], [-3.79, 3.4, -0.615], [-4.765, -3.01, 0.92], [-4.381, -5.959, 2.138], [2.039, 4.091, 0.326], [2.442, 0.58, 1.62], [-4.454, -0.334, -2.623], [-0.357, -2.022, -0.226], [1.924, 1.741, 2.256], [-1.463, 2.031, -2.297], [-0.67, 0.579, -0.259], [0.321, -0.382, 0.225], [0.946, 0.042, -1.298], [-2.072, -1.175, 0.654], [0.351, -1.251, 1.196], [0.067, -0.688, 0.254], [1.274, -1.866, 1.565], [2.716, -2.051, -1.268], [1.044, 1.378, -1.703], [0.472, 0.422, 0.31], [0.012, -0.636, 0.838], [1.072, -0.728, -0.009], [2.511, 0.138, 0.944], [-1.055, 1.886, 2.407], [1.148, 1.296, -2.166], [-0.822, -0.904, -0.754], [0.197, 0.773, -1.605], [-0.552, -0.129, 0.261], [-1.627, -1.718, -1.089]]}